# Vibrations (calculated, gas phase, harmonic)

## CC(=O)N[C@@H]1OC[C@@H](/C=N/c2ccccc2C)O1, C13H16N2O3

Harmonic vibrations (cm^-1): 17, 18, 37, 42, 44, 73, 85, 110, 130, 157, 182, 209, 250, 268, 314, 350, 360, 395, 434, 457, 497, 512, 537, 555, 584, 599, 603, 623, 698, 732, 756, 768, 796, 856, 874, 930, 946, 955, 967, 993, 994, 1003, 1008, 1053, 1061, 1065, 1066, 1081, 1123, 1127, 1136, 1173, 1175, 1215, 1217, 1250, 1253, 1272, 1306, 1313, 1322, 1327, 1360, 1378, 1397, 1406, 1419, 1428, 1474, 1478, 1486, 1497, 1506, 1517, 1527, 1556, 1628, 1647, 1709, 1775, 3011, 3036, 3041, 3056, 3085, 3088, 3107, 3131, 3132, 3153, 3170, 3174, 3180, 3194, 3208, 3645
Zero-point energy: 728.9 kJ/mol
Entropy at 298.15 K (vibrations below 60 cm^-1 counted as 60): 573.2 J/(mol K)
Rotational constants (GHz): 1.113, 0.140, 0.138

## CC(=O)N[C@@H]1OC[C@H](/C=N/c2ccccc2C)O1, C13H16N2O3

Harmonic vibrations (cm^-1): 17, 43, 51, 58, 70, 95, 96, 118, 127, 150, 182, 205, 217, 286, 311, 354, 402, 456, 458, 487, 507, 552, 562, 571, 586, 640, 669, 682, 697, 732, 767, 799, 811, 864, 881, 882, 938, 957, 968, 979, 996, 1002, 1007, 1009, 1057, 1061, 1062, 1066, 1079, 1127, 1136, 1148, 1165, 1175, 1216, 1254, 1256, 1286, 1308, 1310, 1323, 1344, 1365, 1380, 1394, 1405, 1415, 1418, 1473, 1478, 1488, 1495, 1504, 1520, 1527, 1561, 1629, 1648, 1697, 1760, 3040, 3041, 3049, 3050, 3080, 3103, 3123, 3130, 3144, 3167, 3170, 3177, 3184, 3196, 3209, 3511
Zero-point energy: 730.6 kJ/mol
Entropy at 298.15 K (vibrations below 60 cm^-1 counted as 60): 563.4 J/(mol K)
Rotational constants (GHz): 0.708, 0.252, 0.209

## CC(=O)N[C@@H]1OC[C@H](/C=N\c2ccccc2C)O1, C13H16N2O3

Harmonic vibrations (cm^-1): 24, 46, 52, 62, 77, 85, 96, 130, 147, 162, 197, 204, 261, 295, 318, 345, 387, 420, 454, 486, 496, 542, 544, 580, 591, 609, 619, 632, 726, 737, 761, 777, 826, 832, 881, 894, 918, 950, 955, 988, 992, 1002, 1008, 1011, 1052, 1063, 1063, 1066, 1088, 1130, 1137, 1163, 1173, 1176, 1205, 1242, 1250, 1271, 1305, 1314, 1326, 1349, 1373, 1397, 1406, 1415, 1428, 1434, 1472, 1474, 1488, 1490, 1509, 1517, 1522, 1536, 1622, 1646, 1728, 1765, 3022, 3038, 3046, 3053, 3104, 3106, 3126, 3131, 3141, 3144, 3173, 3173, 3182, 3194, 3206, 3588
Zero-point energy: 730.6 kJ/mol
Entropy at 298.15 K (vibrations below 60 cm^-1 counted as 60): 557.5 J/(mol K)
Rotational constants (GHz): 0.533, 0.436, 0.308

## CC(=O)N[C@@H]1OC[C@H](P(C)C)C[C@H]1C, C10H20NO2P

Harmonic vibrations (cm^-1): 32, 52, 59, 70, 98, 149, 157, 168, 190, 201, 220, 226, 229, 259, 275, 304, 319, 368, 396, 428, 470, 513, 542, 574, 614, 618, 667, 686, 723, 732, 826, 857, 874, 881, 900, 925, 938, 948, 965, 1007, 1027, 1035, 1064, 1074, 1104, 1114, 1142, 1151, 1192, 1226, 1261, 1283, 1316, 1317, 1321, 1332, 1341, 1348, 1384, 1399, 1406, 1411, 1415, 1417, 1466, 1470, 1477, 1482, 1483, 1487, 1494, 1495, 1506, 1510, 1516, 1763, 2984, 3008, 3022, 3025, 3027, 3034, 3038, 3053, 3076, 3080, 3109, 3111, 3114, 3119, 3121, 3127, 3128, 3128, 3176, 3601
Zero-point energy: 776.2 kJ/mol
Entropy at 298.15 K (vibrations below 60 cm^-1 counted as 60): 540.3 J/(mol K)
Rotational constants (GHz): 1.141, 0.312, 0.279

## CC(=O)N[C@@H]1OC[C@@H]2[C@@H]3CC[C@H]3CCCC[C@@H]21, C14H23NO2

Harmonic vibrations (cm^-1): 25, 47, 52, 65, 88, 100, 142, 149, 176, 192, 228, 246, 288, 305, 322, 352, 375, 383, 390, 435, 473, 552, 576, 606, 627, 675, 685, 725, 772, 794, 809, 858, 868, 898, 912, 940, 946, 958, 970, 992, 1005, 1010, 1020, 1039, 1042, 1054, 1060, 1100, 1106, 1119, 1129, 1142, 1166, 1174, 1204, 1208, 1214, 1227, 1240, 1254, 1262, 1264, 1268, 1272, 1278, 1288, 1316, 1319, 1334, 1346, 1353, 1361, 1379, 1389, 1392, 1399, 1408, 1411, 1415, 1435, 1479, 1484, 1487, 1492, 1498, 1502, 1507, 1509, 1534, 1544, 1736, 3001, 3002, 3017, 3018, 3026, 3031, 3035, 3036, 3042, 3052, 3055, 3057, 3060, 3067, 3069, 3085, 3090, 3093, 3110, 3123, 3136, 3155, 3659
Zero-point energy: 940.2 kJ/mol
Entropy at 298.15 K (vibrations below 60 cm^-1 counted as 60): 544.5 J/(mol K)
Rotational constants (GHz): 0.892, 0.286, 0.240

## CC(=O)N[C@@H]1OC[C@@H]2[C@H]3CC[C@@H]3CCCC[C@@H]21, C14H23NO2

Harmonic vibrations (cm^-1): 24, 36, 61, 69, 108, 113, 161, 186, 199, 208, 233, 252, 290, 302, 325, 360, 402, 425, 459, 461, 479, 494, 551, 616, 617, 645, 710, 719, 763, 814, 829, 837, 860, 912, 929, 936, 941, 948, 973, 986, 1008, 1019, 1023, 1032, 1048, 1058, 1063, 1083, 1107, 1117, 1138, 1141, 1151, 1171, 1189, 1198, 1219, 1227, 1242, 1251, 1258, 1263, 1264, 1271, 1277, 1283, 1306, 1320, 1324, 1332, 1339, 1355, 1377, 1385, 1394, 1404, 1405, 1409, 1421, 1426, 1478, 1487, 1488, 1492, 1500, 1508, 1510, 1519, 1524, 1532, 1741, 3011, 3013, 3018, 3025, 3027, 3030, 3041, 3048, 3052, 3052, 3053, 3056, 3063, 3069, 3069, 3083, 3106, 3108, 3109, 3121, 3137, 3153, 3644
Zero-point energy: 941.4 kJ/mol
Entropy at 298.15 K (vibrations below 60 cm^-1 counted as 60): 534.2 J/(mol K)
Rotational constants (GHz): 0.640, 0.359, 0.304